**Tautomeric equilibria, computed (gas phase, 298.15 K, from a machine-learned potential, ±0.5 kcal/mol)**

| tautomer A | tautomer B | ΔH (A to B) (kcal/mol) | ΔG (A to B) (kcal/mol) |
| --- | --- | --- | --- |
| CC(=O)NC=CC=CCC(=O)O | C=C(O)N=CC=CCCC(=O)O | 22.3 | 22.7 |
| CC(=O)NC=CC=CCC(=O)O | CC(=O)N=CC=CCCC(=O)O | 6.9 | 6.6 |
| CC(=O)NC=CC=CCC(=O)O | CC(O)=NC=CC=CC=C(O)O | 31.6 | 30.8 |
| CC(=O)NC=CC=CCC(=O)O | CC(O)=NC=CC=CCC(=O)O | 12.1 | 11.5 |
| Cc1cc(CO)nc(C(C)C)n1 | CC1=CC(CO)=NC(=C(C)C)N1 | 20.6 | 20.0 |
| Cc1cc(CO)nc(C(C)C)n1 | CC1=NC(=C(C)C)NC(CO)=C1 | 23.8 | 23.0 |
| Cc1cc(CO)nc(C(C)C)n1 | C=C1C=C(CO)N=C(C(C)C)N1 | 18.6 | 19.2 |
| Cc1cc(CO)nc(C(C)C)n1 | C=C1C=C(CO)NC(C(C)C)=N1 | 21.2 | 21.6 |
| CN(C)c1cccc(Cc2ccccc2)n1 | CN(C)C1=CC=CC(=Cc2ccccc2)N1 | 20.6 | 21.0 |
| COCC(=O)CCO | COCC(O)=CCO | 10.6 | 11.1 |
| COCC(=O)CCO | COC=C(O)CCO | 8.2 | 8.5 |
| NCc1ccc(S)c(C(F)(F)F)c1 | NCC1=CC(C(F)(F)F)C(=S)C=C1 | 23.8 | 24.7 |
| CC(CCCl)C(N)=O | CC(CCCl)C(=N)O | 12.3 | 12.5 |
| CC(CCCl)C(N)=O | CC(CCCl)=C(N)O | 24.0 | 23.7 |
| C=CCC(=O)Nc1cccc(Cl)c1 | C=CCC(O)=Nc1cccc(Cl)c1 | 10.9 | 11.3 |
| C=CCC(=O)Nc1cccc(Cl)c1 | C=CC=C(O)Nc1cccc(Cl)c1 | 19.3 | 19.7 |
| OCc1cocc1O | O=C1COC=C1CO | -4.4 | -4.8 |
| NC(=O)c1ccc2ccc(Cl)nc2c1 | N=C(O)c1ccc2ccc(Cl)nc2c1 | 11.9 | 12.2 |
| NC(F)C(=O)NCF | NC(F)C(O)=NCF | 12.5 | 12.9 |
| NC(F)C(=O)NCF | NC(F)=C(O)NCF | 25.4 | 25.7 |
| NC(F)C(=O)NCF | N=C(F)C(O)NCF | 16.1 | 16.7 |
| COC(=O)C1CC(N(C)C)C(=O)O1 | COC(O)=C1CC(N(C)C)C(=O)O1 | 25.7 | 25.3 |
| COC(=O)C1CC(N(C)C)C(=O)O1 | COC(O)=C1CC(N(C)C)=C(O)O1 | 47.3 | 46.3 |
| COC(=O)C1CC(N(C)C)C(=O)O1 | COC(=O)C1CC(N(C)C)=C(O)O1 | 22.7 | 22.4 |
| CCc1ccc2cc(C(C)=O)oc2c1 | C=C(O)c1cc2ccc(CC)cc2o1 | 11.2 | 11.7 |